Enthalpies of isomers (computed, isolated molecules, 298.15 K, from a machine-learned potential, ±0.011 eV):

C8H11N5O2

isomer: enthalpy above the lowest of these (eV)
NC(=O)[C@@H]1N[C@H]1[C@@H](O)c1cncc(N)n1: 0.000
NC(=O)[C@@H]1N[C@H]1[C@H](O)c1cncc(N)n1: 0.048
NC(=O)[C@@H]1N[C@@H]1[C@@H](O)c1cncc(N)n1: 0.102
NC(=O)[C@@H]1N[C@@H]1[C@H](O)c1cncc(N)n1: 0.142

C9H13ClS

C=CC[C@@H](C=C)S/C=C\CCl: 0.000
C=CC[C@@H](C=C)S/C=C/CCl: 0.030

C8H11N

C#CC/C=C/C=C/CN: 0.000
C#CC/C=C/C=C\CN: 0.059
C#CC/C=C\C=C\CN: 0.082
C#CC/C=C\C=C/CN: 0.155

C16H20F2OS

C=C[C@@H]1CCO[C@H](Sc2ccccc2CCC(F)F)C1: 0.000
C=C[C@@H]1CCO[C@@H](Sc2ccccc2CCC(F)F)C1: 0.110

C16H25BO4S2

CS/C(=C\CC(=O)OB(O)[C@@H]1C[C@@H]2COCC[C@@H]21)[C@H]1CCCS1: 0.000
CS/C(=C/CC(=O)OB(O)[C@@H]1C[C@H]2COCC[C@H]21)[C@H]1CCCS1: 0.328

C7H17ClN4O5S2

C[C@@]1(S(N)(=O)=O)C[C@H](N)N[C@@H]1O[C@@H](Cl)S(=O)(=O)CN: 0.000
C[C@@]1(S(N)(=O)=O)C[C@H](N)N[C@@H]1O[C@H](Cl)S(=O)(=O)CN: 0.006
C[C@@]1(S(N)(=O)=O)C[C@@H](N)N[C@H]1O[C@@H](Cl)S(=O)(=O)CN: 0.089
C[C@@]1(S(N)(=O)=O)C[C@@H](N)N[C@H]1O[C@H](Cl)S(=O)(=O)CN: 0.167

C10H16N2O3S2

CC(=O)C#CCN(C)[C@@H]1N[C@H](S)[C@H]1S(C)(=O)=O: 0.000
CC(=O)C#CCN(C)[C@@H]1N[C@@H](S)[C@H]1S(C)(=O)=O: 0.095
CC(=O)C#CCN(C)[C@@H]1N[C@@H](S)[C@@H]1S(C)(=O)=O: 0.157
CC(=O)C#CCN(C)[C@@H]1N[C@H](S)[C@@H]1S(C)(=O)=O: 0.216

C5H7F2N

N/C=C/C=C/C(F)F: 0.000
N/C=C\C=C\C(F)F: 0.042
N/C=C/C=C\C(F)F: 0.081
N/C=C\C=C/C(F)F: 0.121